## Calculated bond dissociation enthalpies (isolated molecules, 298.15 K, from a machine-learned potential, ±0.02 eV)

### COC(=O)c1cccc(NC(=O)CCN)c1

bond: radicals formed; bond dissociation enthalpy (eV)
C-H: COC(=O)c1[c]c(NC(=O)CCN)ccc1 + hydrogen atom ([H]); 4.986
C-H: COC(=O)c1[c]ccc(NC(=O)CCN)c1 + hydrogen atom ([H]); 4.956
C-H: COC(=O)c1cc[c]c(NC(=O)CCN)c1 + hydrogen atom ([H]); 4.914
C-N: COC(=O)c1c[c]ccc1 + [NH]C(=O)CCN; 4.893
C-H: COC(=O)c1c[c]cc(NC(=O)CCN)c1 + hydrogen atom ([H]); 4.885
C-C: CO[C]=O + NCCC(=O)Nc1c[c]ccc1; 4.687
N-H: COC(=O)c1cccc(NC(=O)CC[NH])c1 + hydrogen atom ([H]); 4.376
C-O: methoxy radical (C[O]) + NCCC(=O)Nc1cccc([C]=O)c1; 4.356
N-H: COC(=O)c1cccc([N]C(=O)CCN)c1 + hydrogen atom ([H]); 4.341
C-H: [CH2]OC(=O)c1cccc(NC(=O)CCN)c1 + hydrogen atom ([H]); 4.326
C-H: COC(=O)c1cccc(NC(=O)[CH]CN)c1 + hydrogen atom ([H]); 4.150
C-H: COC(=O)c1cccc(NC(=O)C[CH]N)c1 + hydrogen atom ([H]); 4.019
C-C: COC(=O)c1cccc(N[C]=O)c1 + [CH2]CN; 3.969
C-N: [CH2]CC(=O)Nc1cccc(C(=O)OC)c1 + amino radical ([NH2]); 3.872
C-O: methyl radical ([CH3]) + NCCC(=O)Nc1cccc(C([O])=O)c1; 3.785
C-N: COC(=O)c1cccc([NH])c1 + NCC[C]=O; 3.770
C-C: [CH2]C(=O)Nc1cccc(C(=O)OC)c1 + [CH2]N; 3.574

### CC(=O)NCS(=O)(=O)NCS

N-H: CC(=O)[N]CS(=O)(=O)NCS + hydrogen atom ([H]); 4.795
N-H: CC(=O)NCS(=O)(=O)[N]CS + hydrogen atom ([H]); 4.491
C-N: CC([NH])=O + [CH2]S(=O)(=O)NCS; 4.280
C-H: [CH2]C(=O)NCS(=O)(=O)NCS + hydrogen atom ([H]); 4.268
C-N: acetyl radical (C[C]=O) + [NH]CS(=O)(=O)NCS; 4.240
C-H: CC(=O)N[CH]S(=O)(=O)NCS + hydrogen atom ([H]); 4.086
C-H: CC(=O)NCS(=O)(=O)N[CH]S + hydrogen atom ([H]); 4.032
C-C: methyl radical ([CH3]) + O=[C]NCS(=O)(=O)NCS; 3.923
S-H: CC(=O)NCS(=O)(=O)NC[S] + hydrogen atom ([H]); 3.806
C-N: CC(=O)NCS([NH])(=O)=O + [CH2]S; 3.649
N-S: CC(=O)NC[S](=O)=O + [NH]CS; 3.220
C-S: [CH2]NS(=O)(=O)CNC(C)=O + sulfanyl radical ([SH]); 3.050
C-S: [CH2]NC(C)=O + O=[S](=O)NCS; 3.039

### Nc1ccc(C2CN2)cc1

C-H: Nc1[c]cc(C2CN2)cc1 + hydrogen atom ([H]); 4.907
C-H: Nc1c[c]c(C2CN2)cc1 + hydrogen atom ([H]); 4.877
C-C: Nc1cc[c]cc1 + [CH]1CN1; 4.809
C-H: Nc1ccc(C2[CH]N2)cc1 + hydrogen atom ([H]); 4.516
C-N: amino radical ([NH2]) + [c]1ccc(C2CN2)cc1; 4.505
C-H: Nc1ccc([C]2CN2)cc1 + hydrogen atom ([H]); 4.188
N-H: Nc1ccc(C2C[N]2)cc1 + hydrogen atom ([H]); 4.100
N-H: [NH]c1ccc(C2CN2)cc1 + hydrogen atom ([H]); 3.887

### CC(=O)NCC(N)CCN

N-H: CC(=O)[N]CC(N)CCN + hydrogen atom ([H]); 4.680
N-H: CC(=O)NCC([NH])CCN + hydrogen atom ([H]); 4.349
N-H: CC(=O)NCC(N)CC[NH] + hydrogen atom ([H]); 4.344
C-H: CC(=O)NCC(N)[CH]CN + hydrogen atom ([H]); 4.303
C-H: [CH2]C(=O)NCC(N)CCN + hydrogen atom ([H]); 4.265
C-N: CC([NH])=O + [CH2]C(N)CCN; 4.239
C-N: acetyl radical (C[C]=O) + [NH]CC(N)CCN; 4.223
C-H: CC(=O)N[CH]C(N)CCN + hydrogen atom ([H]); 4.029
C-H: CC(=O)NCC(N)C[CH]N + hydrogen atom ([H]); 3.947
C-H: CC(=O)NC[C](N)CCN + hydrogen atom ([H]); 3.901
C-C: methyl radical ([CH3]) + NCCC(N)CN[C]=O; 3.806
C-N: CC(=O)NC[CH]CCN + amino radical ([NH2]); 3.740
C-N: [CH2]CC(N)CNC(C)=O + amino radical ([NH2]); 3.713
C-C: [CH2]C(N)CNC(C)=O + [CH2]N; 3.588
C-C: CC(=O)NC[CH]N + [CH2]CN; 3.580
C-C: [CH2]NC(C)=O + N[CH]CCN; 3.413

### Cc1c[nH]c(NC(=O)Nc2cccc(Cl)c2Cl)n1

C-H: Cc1[c][nH]c(NC(=O)Nc2cccc(Cl)c2Cl)n1 + hydrogen atom ([H]); 5.240
C-N: Cc1c[nH][c]n1 + [NH]C(=O)Nc1cccc(Cl)c1Cl; 4.995
C-H: Cc1c[nH]c(NC(=O)Nc2cc[c]c(Cl)c2Cl)n1 + hydrogen atom ([H]); 4.990
C-H: Cc1c[nH]c(NC(=O)Nc2[c]ccc(Cl)c2Cl)n1 + hydrogen atom ([H]); 4.933
C-H: Cc1c[nH]c(NC(=O)Nc2c[c]cc(Cl)c2Cl)n1 + hydrogen atom ([H]); 4.915
C-C: methyl radical ([CH3]) + O=C(Nc1n[c]c[nH]1)Nc1cccc(Cl)c1Cl; 4.783
C-N: Cc1c[nH]c(NC([NH])=O)n1 + Clc1[c]cccc1Cl; 4.503
C-Cl: Cc1c[nH]c(NC(=O)Nc2[c]c(Cl)ccc2)n1 + chlorine atom ([Cl]); 4.222
C-Cl: Cc1c[nH]c(NC(=O)Nc2ccc[c]c2Cl)n1 + chlorine atom ([Cl]); 4.164
N-H: Cc1c[nH]c(NC(=O)[N]c2cccc(Cl)c2Cl)n1 + hydrogen atom ([H]); 4.081
C-H: [CH2]c1c[nH]c(NC(=O)Nc2cccc(Cl)c2Cl)n1 + hydrogen atom ([H]); 3.914
N-H: Cc1c[nH]c([N]C(=O)Nc2cccc(Cl)c2Cl)n1 + hydrogen atom ([H]); 3.634
C-N: Cc1c[nH]c(N[C]=O)n1 + [NH]c1cccc(Cl)c1Cl; 3.631
N-H: CC1=C[N]C(NC(=O)Nc2cccc(Cl)c2Cl)=N1 + hydrogen atom ([H]); 3.521
C-N: Cc1c[nH]c([NH])n1 + O=[C]Nc1cccc(Cl)c1Cl; 3.391

### O=S(=O)(CF)NCCl

C-F: [CH2]S(=O)(=O)NCCl + fluorine atom ([F]); 4.708
N-H: O=S(=O)(CF)[N]CCl + hydrogen atom ([H]); 4.635
C-H: O=S(=O)([CH]F)NCCl + hydrogen atom ([H]); 4.365
C-H: O=S(=O)(CF)N[CH]Cl + hydrogen atom ([H]); 4.246
C-N: [NH]S(=O)(=O)CF + [CH2]Cl; 3.954
C-Cl: [CH2]NS(=O)(=O)CF + chlorine atom ([Cl]); 3.493
N-S: O=[S](=O)CF + [NH]CCl; 3.302
C-S: O=[S](=O)NCCl + [CH2]F; 3.088